Geometry and vibrations (computed, gas phase, Å, at the energy minimum):

C#Cc1nc2ccc(F)cc2[nH]1, C9H5FN2:

17
C#Cc1nc2ccc(F)cc2[nH]1
C 1.378 -3.607 2.206
C 0.913 -2.665 1.616
C 0.405 -1.535 0.918
N -0.856 -1.296 0.654
C -0.845 -0.095 -0.031
C -1.914 0.635 -0.556
C -1.634 1.822 -1.208
C -0.310 2.259 -1.325
F -0.090 3.418 -1.969
C 0.776 1.576 -0.824
C 0.469 0.383 -0.171
N 1.253 -0.559 0.446
H 1.768 -4.445 2.729
H -2.926 0.276 -0.452
H -2.417 2.431 -1.635
H 1.778 1.958 -0.944
H 2.251 -0.556 0.549

Frequencies (harmonic, cm-1): 80, 121, 179, 250, 317, 341, 407, 432, 437, 442, 478, 561, 581, 624, 636, 663, 688, 716, 762, 787, 828, 847, 857, 962, 976, 1010, 1125, 1161, 1225, 1246, 1293, 1334, 1369, 1419, 1480, 1524, 1559, 1640, 1679, 2183, 3210, 3220, 3224, 3461, 3675
Zero-point energy: 74.4 kcal/mol
Entropy at 298.15 K (vibrations below 60 cm^-1 counted as 60): 391.6 J/(mol K)
Rotational constants (GHz): 3.427, 0.522, 0.453

C[Si](C)(C)[C@@H]1CC[C@@H]2[C@H]1CSC[C@H]2NO, C11H23NOSSi:

38
C[Si](C)(C)[C@@H]1CC[C@@H]2[C@H]1CSC[C@H]2NO
C 1.652 2.797 1.170
Si 2.093 1.139 0.428
C 3.779 0.604 1.033
C 2.100 1.266 -1.438
C 0.820 -0.136 0.960
C 1.155 -1.579 0.490
C -0.161 -2.148 -0.045
C -0.827 -0.917 -0.655
C -0.608 0.166 0.420
C -1.623 0.101 1.558
S -3.334 0.227 0.996
C -3.295 -1.242 -0.053
C -2.253 -1.118 -1.164
N -2.552 -0.029 -2.093
O -3.869 -0.274 -2.633
H 2.367 3.564 0.868
H 0.661 3.128 0.857
H 1.658 2.752 2.261
H 4.549 1.320 0.741
H 3.796 0.523 2.121
H 4.056 -0.368 0.623
H 2.394 0.324 -1.903
H 2.804 2.031 -1.770
H 1.115 1.534 -1.826
H 0.787 -0.113 2.055
H 1.584 -2.180 1.290
H 1.886 -1.566 -0.323
H -0.016 -2.946 -0.773
H -0.765 -2.550 0.771
H -0.232 -0.628 -1.527
H -0.683 1.162 -0.028
H -1.512 -0.827 2.123
H -1.457 0.927 2.251
H -3.104 -2.119 0.568
H -4.285 -1.340 -0.492
H -2.277 -2.037 -1.756
H -2.698 0.805 -1.527
H -3.705 -0.256 -3.577

Frequencies (harmonic, cm-1): 33, 45, 67, 97, 122, 145, 148, 158, 169, 173, 176, 194, 207, 220, 238, 248, 268, 305, 329, 345, 355, 376, 425, 544, 562, 599, 635, 665, 676, 698, 700, 723, 752, 760, 766, 803, 816, 851, 859, 862, 879, 882, 891, 938, 941, 961, 990, 1007, 1033, 1046, 1078, 1091, 1118, 1120, 1165, 1186, 1202, 1233, 1255, 1260, 1270, 1287, 1287, 1290, 1295, 1298, 1315, 1329, 1335, 1349, 1370, 1382, 1388, 1400, 1458, 1460, 1460, 1461, 1468, 1471, 1471, 1477, 1499, 1509, 1513, 3006, 3018, 3022, 3024, 3024, 3025, 3028, 3034, 3040, 3044, 3056, 3091, 3096, 3100, 3105, 3106, 3107, 3107, 3108, 3110, 3129, 3433, 3840
Zero-point energy: 207.1 kcal/mol
Entropy at 298.15 K (vibrations below 60 cm^-1 counted as 60): 568.4 J/(mol K)
Rotational constants (GHz): 0.813, 0.279, 0.270

C=C(C)CCCc1ccccc1, C12H16:

28
C=C(C)CCCc1ccccc1
C 2.510 -0.911 0.267
C 1.887 -0.342 1.301
C 2.019 -0.883 2.694
C 1.024 0.879 1.127
C -0.423 0.678 1.583
C -1.158 -0.413 0.801
C -1.301 -0.084 -0.662
C -0.636 -0.823 -1.638
C -0.753 -0.497 -2.986
C -1.540 0.580 -3.378
C -2.213 1.323 -2.413
C -2.094 0.992 -1.069
H 3.142 -1.780 0.401
H 2.405 -0.518 -0.735
H 2.346 -0.101 3.383
H 2.737 -1.700 2.733
H 1.062 -1.253 3.066
H 1.037 1.183 0.080
H 1.456 1.700 1.707
H -0.447 0.433 2.647
H -0.959 1.623 1.472
H -0.622 -1.358 0.903
H -2.148 -0.556 1.238
H -0.017 -1.658 -1.336
H -0.230 -1.083 -3.729
H -1.630 0.837 -4.424
H -2.832 2.159 -2.708
H -2.625 1.573 -0.326

Frequencies (harmonic, cm-1): 28, 43, 65, 99, 132, 185, 227, 304, 362, 393, 399, 412, 426, 492, 530, 582, 628, 710, 717, 743, 760, 800, 851, 860, 890, 914, 930, 962, 987, 992, 1004, 1018, 1025, 1046, 1053, 1069, 1092, 1110, 1169, 1178, 1193, 1199, 1233, 1295, 1314, 1329, 1352, 1368, 1383, 1390, 1415, 1451, 1479, 1484, 1489, 1493, 1498, 1506, 1533, 1632, 1654, 1703, 3021, 3027, 3034, 3040, 3071, 3082, 3085, 3088, 3126, 3138, 3165, 3174, 3185, 3193, 3205, 3227
Zero-point energy: 155.0 kcal/mol
Entropy at 298.15 K (vibrations below 60 cm^-1 counted as 60): 450.4 J/(mol K)
Rotational constants (GHz): 1.881, 0.543, 0.472